**Enthalpies of homolysis, computed (gas phase, 298.15 K, ±1.9 kJ/mol)**

**CC1CCCC1O**

bond  radicals formed                       enthalpy of homolysis (kJ/mol)
C-C   methyl radical, [CH3] + OC1[CH]CCC1   363.3
C-O   CC1[CH]CCC1 + hydroxyl radical, [OH]  389.8
C-H   [CH2]C1CCCC1O + hydrogen atom, [H]    422.4
C-H   C[C]1CCCC1O + hydrogen atom, [H]      397.2
C-H   CC1[CH]CCC1O + hydrogen atom, [H]     405.7
C-H   CC1C[CH]CC1O + hydrogen atom, [H]     404.3
C-H   CC1CC[CH]C1O + hydrogen atom, [H]     404.7
C-H   CC1CCC[C]1O + hydrogen atom, [H]      391.1
O-H   CC1CCCC1[O] + hydrogen atom, [H]      436.4

**CC1CCCC1[N+](=O)[O-]**

bond  radicals formed                                 enthalpy of homolysis (kJ/mol)
C-C   methyl radical, [CH3] + O=[N+]([O-])C1[CH]CCC1  364.3
C-H   [CH2]C1CCCC1[N+](=O)[O-] + hydrogen atom, [H]   427.5
C-H   C[C]1CCCC1[N+](=O)[O-] + hydrogen atom, [H]     394.2
C-H   CC1[CH]CCC1[N+](=O)[O-] + hydrogen atom, [H]    408.0
C-H   CC1C[CH]CC1[N+](=O)[O-] + hydrogen atom, [H]    406.8
C-H   CC1CC[CH]C1[N+](=O)[O-] + hydrogen atom, [H]    406.0
C-H   CC1CCC[C]1[N+](=O)[O-] + hydrogen atom, [H]     387.2
C-N   CC1[CH]CCC1 + O=[N+][O-]                        256.2